# Conformers (calculated, isolated molecules, atoms numbered as in the SMILES, hydrogens last, ±0.004 eV)

## FC(F)(F)[C@@H]1C[C@@H]2CCN[C@H]2O1

conformer	shape	ΔE (eV)
1	F1-C2-C5-C6 -59°	0.000
2	F1-C2-C5-C6 -179°	0.064

## FC(F)(F)[C@@H]1C[C@@H]2CCS[C@@H]2C1

conformer	shape	ΔE (eV)
1	F1-C2-C5-C6 178°	0.000
2	F1-C2-C5-C6 -59°	0.028

## FC(F)(F)[C@@H]1C[C@H]2CCS[C@H]2O1

conformer	shape	ΔE (eV)
1	F1-C2-C5-C6 -64°	0.000
2	F1-C2-C5-C6 -180°	0.033

## FC(F)(F)[C@@H]1C[C@H]2CNCO[C@@H]2S1

conformer	shape	ΔE (eV)
1	F1-C2-C5-C6 -66°; C6 on C7 equatorial; S13 on C12 equatorial	0.000
2	F1-C2-C5-C6 175°; C6 on C7 equatorial; S13 on C12 equatorial	0.170
3	F1-C2-C5-C6 -65°	0.236

## FC(F)(F)[C@@H]1C[C@H]2CNCO[C@H]2S1

conformer	shape	ΔE (eV)
1	F1-C2-C5-C6 53°; C6 on C7 axial; S13 on C12 equatorial	0.000
2	F1-C2-C5-C6 -66°; C6 on C7 axial; S13 on C12 equatorial	0.114
3	F1-C2-C5-C6 58°; C6 on C7 equatorial; S13 on C12 axial	0.169
4	F1-C2-C5-C6 177°	0.333

## FC(F)(F)[C@@H]1C[C@@H]2[C@H]3CCC[C@H]3CCO[C@@H]2C1

conformer	shape	ΔE (eV)
1	F1-C2-C5-C6 -61°	0.000
2	F1-C2-C5-C6 -59°	0.163
3	F1-C2-C5-C6 -60°	0.165